Calculated positions (nm), a relaxed molecule. Atoms in the order of the SMILES, hydrogens last

atom,x (nm),y (nm),z (nm)
C1,0.2992,0.1386,0.0714
C2,0.1774,0.0653,0.0242
O3,0.0648,0.1023,0.0522
C4,0.1947,-0.0594,-0.0588
C5,0.0635,-0.0900,-0.1305
B6,-0.0581,-0.0656,-0.0327
N7,-0.1781,-0.0070,-0.0824
C8,-0.2982,0.0172,-0.0176
C9,-0.3093,-0.0280,0.1255
O10,-0.3893,0.0728,-0.0754
H11,0.3487,0.1839,-0.0147
H12,0.2720,0.2157,0.1427
H13,0.3700,0.0688,0.1159
H14,0.2202,-0.1392,0.0117
H15,0.2805,-0.0489,-0.1255
H16,0.0637,-0.1938,-0.1646
H17,0.0554,-0.0276,-0.2199
H18,-0.0610,-0.1191,0.0737
H19,-0.1806,0.0311,-0.1760
H20,-0.2318,0.0184,0.1861
H21,-0.2964,-0.1358,0.1327
H22,-0.4074,0.0001,0.1622

Bonds of each atom but hydrogen, with their lengths:
C1: C2 0.1498, H11 0.1092, H12 0.1085, H13 0.1089
C2: C1 0.1498, O3 0.1218, C4 0.1508
O3: C2 0.1218
C4: C2 0.1508, C5 0.1526, H14 0.1095, H15 0.1092
C5: C4 0.1526, B6 0.1579, H16 0.1093, H17 0.1093
B6: C5 0.1579, N7 0.1425, H18 0.1191
N7: B6 0.1425, C8 0.1386, H19 0.1011
C8: N7 0.1386, C9 0.1505, O10 0.1214
C9: C8 0.1505, H20 0.1088, H21 0.1088, H22 0.1084
O10: C8 0.1214

Double bonds: C2=O3, C8=O10

SMILES: CC(=O)CCBNC(C)=O